Conformers (computed, gas phase, atoms numbered as in the SMILES, hydrogens last, ±0.4 kJ/mol)

C(=C/[C@@H]1C[C@H]2OCCC[C@@H]12)/c1cncnn1

conformer  shape                                                                    ΔE (kJ/mol)
1          C1-C2-C3-C4 -153°; C2-C1-C11-C12 159°; C4 on C5 axial; C3 on C10 axial   0.00
2          C1-C2-C3-C4 -136°; C2-C1-C11-C12 -40°; C4 on C5 axial; C3 on C10 axial   5.51
3          C1-C2-C3-C4 -103°; C2-C1-C11-C12 -160°; C4 on C5 axial; C3 on C10 axial  6.70
4          C1-C2-C3-C4 177°; C2-C1-C11-C12 176°                                     8.61
5          C1-C2-C3-C4 -79°; C2-C1-C11-C12 -179°                                    12.16

C(=C/[C@@H]1C[C@H]2OCCC[C@H]12)/c1cncnn1

conformer  shape                                                                             ΔE (kJ/mol)
1          C1-C2-C3-C4 175°; C2-C1-C11-C12 -178°; C4 on C5 equatorial; C3 on C10 equatorial  0.00
2          C1-C2-C3-C4 169°; C2-C1-C11-C12 -169°; C4 on C5 equatorial; C3 on C10 equatorial  0.31
3          C1-C2-C3-C4 167°; C2-C1-C11-C12 10°; C4 on C5 equatorial; C3 on C10 equatorial    4.20
4          C1-C2-C3-C4 166°; C2-C1-C11-C12 14°; C4 on C5 equatorial; C3 on C10 equatorial    4.28

Oc1ccc(C(F)F)c2c(F)cccc12

conformer  shape                                ΔE (kJ/mol)
1          H16-O1-C2-C3 0°; C4-C5-C6-F7 -11°    0.00
2          H16-O1-C2-C3 178°; C4-C5-C6-F7 107°  7.16
3          H16-O1-C2-C3 179°; C4-C5-C6-F7 120°  15.14

C=C[C@@H]1C[C@H](NC(C)=O)CO1

conformer  shape                                                  ΔE (kJ/mol)
1          C1-C2-C3-C4 115°; C4-C5-N6-C7 168°; C5-N6-C7-C8 173°   0.00
2          C1-C2-C3-C4 -123°; C4-C5-N6-C7 78°; C5-N6-C7-C8 -174°  3.58
3          C1-C2-C3-C4 -18°; C4-C5-N6-C7 73°; C5-N6-C7-C8 -171°   5.45
4          C1-C2-C3-C4 -119°; C4-C5-N6-C7 84°; C5-N6-C7-C8 -175°  8.77
5          C1-C2-C3-C4 -118°; C4-C5-N6-C7 168°; C5-N6-C7-C8 177°  9.50

COC/C=C/OCC=O

conformer  shape                                                                                   ΔE (kJ/mol)
1          C1-O2-C3-C4 70°; O2-C3-C4-C5 -117°; C4-C5-O6-C7 0°; C5-O6-C7-C8 180°; O6-C7-C8-O9 180°  0.00
2          C1-O2-C3-C4 176°; O2-C3-C4-C5 115°; C4-C5-O6-C7 1°; C5-O6-C7-C8 179°; O6-C7-C8-O9 176°  0.79
3          C1-O2-C3-C4 -71°; O2-C3-C4-C5 117°; C4-C5-O6-C7 2°; C5-O6-C7-C8 -78°; O6-C7-C8-O9 -1°   6.06
4          C1-O2-C3-C4 71°; O2-C3-C4-C5 -117°; C4-C5-O6-C7 -1°; C5-O6-C7-C8 180°; O6-C7-C8-O9 -1°  6.87

Cn1nnc(CN)n1

conformer  shape                                 ΔE (kJ/mol)
1          N4-C5-C6-N7 140°; C5-C6-N7-H14 56°    0.00
2          N4-C5-C6-N7 54°; C5-C6-N7-H14 -56°    1.62
3          N4-C5-C6-N7 -136°; C5-C6-N7-H14 -58°  3.26